# Computed conformers of CN(C)C1CCCCCCC1 (gas phase, atoms numbered as in the SMILES, hydrogens last, ±0.4 kJ/mol)

conformer: shape | ΔE (kJ/mol)
1: C1-N2-C4-C5 55° | 0.0
2: C1-N2-C4-C5 -171° | 0.1
3: C1-N2-C4-C5 72° | 0.9
4: C1-N2-C4-C5 56° | 3.0
5: C1-N2-C4-C5 -158° | 3.4